Calculated bonds broken and formed (gas phase, 298.15 K, bond dissociation enthalpies in kJ/mol, ±2 kJ/mol)

OCC(O)Cc1ccc(Cl)cc1 + hydrogen bromide (Br) → OCC(O)Br + Cc1ccc(Cl)cc1
Broken: C-C in OCC(O)Cc1ccc(Cl)cc1 313, Br-H in hydrogen bromide (Br) 365
Formed: C-Br in OCC(O)Br 294, C-H in Cc1ccc(Cl)cc1 374
ΔH = 678 - 668 = 10 kJ/mol

CC(C)C(O)Cl + hydrogen peroxide (OO) → OC(O)Cl + 2-propanol (CC(C)O)
Broken: C-C in CC(C)C(O)Cl 364, O-O in hydrogen peroxide (OO) 210
Formed: C-O in OC(O)Cl 415, C-O in 2-propanol (CC(C)O) 399
ΔH = 574 - 814 = -240 kJ/mol